**Vibrations of CC[C@](O)(S)[C@H](c1ncnc(C(N)=O)c1F)S(N)(=O)=O, C9H13FN4O4S2 (calculated, isolated molecules, harmonic)**

Frequencies (harmonic, cm-1): 27, 31, 51, 59, 86, 93, 107, 124, 138, 183, 202, 214, 224, 232, 234, 256, 274, 288, 294, 332, 334, 347, 350, 357, 371, 402, 420, 497, 516, 538, 552, 568, 575, 596, 609, 617, 631, 643, 700, 742, 787, 808, 824, 848, 853, 884, 909, 919, 970, 977, 985, 1041, 1097, 1102, 1110, 1132, 1174, 1178, 1200, 1207, 1240, 1266, 1310, 1316, 1340, 1368, 1379, 1394, 1417, 1450, 1454, 1479, 1483, 1502, 1520, 1566, 1595, 1597, 1630, 1777, 2687, 3037, 3057, 3084, 3123, 3132, 3146, 3208, 3520, 3599, 3644, 3681, 3746
Zero-point energy: 631.4 kJ/mol
Entropy at 298.15 K (vibrations below 60 cm^-1 counted as 60): 617.1 J/(mol K)
Rotational constants (GHz): 0.476, 0.204, 0.178